# Reaction energies, calculated (gas phase, 298.15 K, from a machine-learned potential, ±0.8 kcal/mol)

reaction: type; reaction enthalpy (kcal/mol)
CC(=O)Oc1nc2ccccc2[nH]1 + C (methane) -> CC (ethane) + O=COc1nc2ccccc2[nH]1: exchange of groups with methane; 11.1
CC(=O)Oc1nc2ccccc2[nH]1 + ClCl (chlorine) -> O=C(CCl)Oc1nc2ccccc2[nH]1 + Cl (hydrogen chloride): chlorination of a saturated carbon; -22.0
CC(=O)Oc1nc2ccccc2[nH]1 + O[N+](=O)[O-] (nitric acid) -> CC(=O)Oc1nc2cccc([N+](=O)[O-])c2[nH]1 + O (water): nitration of the aromatic ring with nitric acid; -32.3
CC(=O)Oc1nc2ccccc2[nH]1 + ClCl (chlorine) -> CC(=O)Oc1nc2cc(Cl)ccc2[nH]1 + Cl (hydrogen chloride): chlorination of the aromatic ring; -29.0
C#Cc1cccc(CCC=C)c1 + O (water) -> C#Cc1cccc(CCCCO)c1: addition of water to the C=C bond; -8.5
C#Cc1cccc(CCC=C)c1 + ClCl (chlorine) -> C#Cc1cccc(CC(Cl)C=C)c1 + Cl (hydrogen chloride): chlorination of a saturated carbon; -30.6
C#Cc1cccc(CCC=C)c1 + ClCl (chlorine) -> C#Cc1cccc(C(Cl)CC=C)c1 + Cl (hydrogen chloride): chlorination of a saturated carbon; -29.9
C#Cc1cccc(CCC=C)c1 + O[N+](=O)[O-] (nitric acid) -> C#Cc1cc(CCC=C)ccc1[N+](=O)[O-] + O (water): nitration of the aromatic ring with nitric acid; -25.8
CN(C)c1ccc(Cl)s1 + ClCl (chlorine) -> CN(CCl)c1ccc(Cl)s1 + Cl (hydrogen chloride): chlorination of a saturated carbon; -32.3
CN(C)c1ccc(Cl)s1 + ClCl (chlorine) -> CN(C)c1cc(Cl)c(Cl)s1 + Cl (hydrogen chloride): chlorination of the aromatic ring; -27.6
CN(C)c1ccc(Cl)s1 + O[N+](=O)[O-] (nitric acid) -> CN(C)c1cc([N+](=O)[O-])c(Cl)s1 + O (water): nitration of the aromatic ring with nitric acid; -26.0
CN(C)c1ccc(Cl)s1 + ClCl (chlorine) -> CN(C)c1sc(Cl)cc1Cl + Cl (hydrogen chloride): chlorination of the aromatic ring; -26.7